# Computed conformers (isolated molecules, atoms numbered as in the SMILES, hydrogens last, ±0.1 kcal/mol)

## C[C@@H]1CC[C@H]2NCNC[C@H]2C1

conformer: shape, energy above the lowest (kcal/mol)
1: C1 on C2 equatorial; N6 on C5 equatorial; C9 on C10 axial; C4 on C5 axial; C11 on C10 equatorial, 0.00
2: C1 on C2 axial; N6 on C5 axial; C9 on C10 equatorial; C4 on C5 equatorial; C11 on C10 axial, 2.34
3: differs in other angles, 4.60
4: differs in other angles, 6.54
5: differs in other angles, 7.14

## C[C@@H]1CC[C@@H]2O[C@@]3([N+](=O)[O-])[C@@H](N(C)CN)C[C@@H](C#N)[C@@]123

1: O6-C7-N8-O9 176°; C7-C11-N12-C13 -60°; C11-N12-C14-N15 57°; N12-C14-N15-H36 -162°, 0.00
2: O6-C7-N8-O9 -179°; C7-C11-N12-C13 50°; C11-N12-C14-N15 -60°; N12-C14-N15-H36 -81°, 0.51
3: O6-C7-N8-O9 167°; C7-C11-N12-C13 166°; C11-N12-C14-N15 64°; N12-C14-N15-H36 -171°, 0.96
4: O6-C7-N8-O9 -8°; C7-C11-N12-C13 -50°; C11-N12-C14-N15 -78°; N12-C14-N15-H36 -66°, 1.57
5: O6-C7-N8-O9 -7°; C7-C11-N12-C13 -79°; C11-N12-C14-N15 58°; N12-C14-N15-H36 -61°, 3.53

## C[C@@H]1CC[C@@H]2O[C@]3([N+](=O)[O-])[C@@H](N(C)CN)C[C@H](C#N)[C@@]123

1: O6-C7-N8-O9 144°; C7-C11-N12-C13 171°; C11-N12-C14-N15 -60°; N12-C14-N15-H36 143°, 0.00
2: O6-C7-N8-O9 139°; C7-C11-N12-C13 171°; C11-N12-C14-N15 160°; N12-C14-N15-H36 -56°, 0.22
3: O6-C7-N8-O9 -1°; C7-C11-N12-C13 175°; C11-N12-C14-N15 68°; N12-C14-N15-H36 -156°, 2.59
4: O6-C7-N8-O9 -35°; C7-C11-N12-C13 -66°; C11-N12-C14-N15 57°; N12-C14-N15-H36 88°, 3.42
5: O6-C7-N8-O9 141°; C7-C11-N12-C13 -67°; C11-N12-C14-N15 154°; N12-C14-N15-H36 171°, 4.74

## C[C@@H]1CC[C@@H]2O[C@]3([N+](=O)[O-])[C@H](N(C)CN)C[C@@H](C#N)[C@]123

1: O6-C7-N8-O9 -17°; C7-C11-N12-C13 174°; C11-N12-C14-N15 55°; N12-C14-N15-H36 -140°, 0.00
2: O6-C7-N8-O9 164°; C7-C11-N12-C13 -73°; C11-N12-C14-N15 54°; N12-C14-N15-H36 -160°, 0.56
3: O6-C7-N8-O9 -169°; C7-C11-N12-C13 92°; C11-N12-C14-N15 76°; N12-C14-N15-H36 130°; hydrogen bond N15-H···O6 2.22 Å, 0.59
4: O6-C7-N8-O9 -176°; C7-C11-N12-C13 -82°; C11-N12-C14-N15 66°; N12-C14-N15-H36 -99°, 1.41
5: O6-C7-N8-O9 -5°; C7-C11-N12-C13 79°; C11-N12-C14-N15 -157°; N12-C14-N15-H36 -71°, 1.78

## C[C@@H]1CC[C@H]2O[C@@]3([N+](=O)[O-])[C@@H](N(C)CN)C[C@@H](C#N)[C@]123

1: O6-C7-N8-O9 85°; C7-C11-N12-C13 179°; C11-N12-C14-N15 -57°; N12-C14-N15-H36 -59°, 0.00
2: O6-C7-N8-O9 -11°; C7-C11-N12-C13 180°; C11-N12-C14-N15 -56°; N12-C14-N15-H36 140°, 0.59
3: O6-C7-N8-O9 -18°; C7-C11-N12-C13 172°; C11-N12-C14-N15 170°; N12-C14-N15-H36 168°, 0.82
4: O6-C7-N8-O9 161°; C7-C11-N12-C13 -63°; C11-N12-C14-N15 -170°; N12-C14-N15-H36 -69°, 0.85

## C[C@@H]1CC[C@@H]2OC[C@@H]2N1

1: differs in other angles, 0.00
2: differs in other angles, 1.96
3: differs in other angles, 3.25